**Conformers of C1C[C@@H]2CCO[C@H]3CCOCC[C@@]23C1, computed (isolated molecules, atoms numbered as in the SMILES, hydrogens last, ±0.4 kJ/mol)**

conformer: shape | ΔE (kJ/mol)
1: C2 on C3 equatorial; C8 on C7 axial; C12 on C13 equatorial; C14 on C13 axial | 0.0
2: C2 on C3 equatorial; C8 on C7 axial; C12 on C13 equatorial; C14 on C13 axial | 4.1
3: C2 on C3 axial; C8 on C7 equatorial; C12 on C13 axial; C14 on C13 equatorial | 12.8
4: differs in other angles | 18.3
5: differs in other angles | 25.3